Distorted molecules, calculated positions (Å) and forces (kcal/mol/Å, ±0.2). Atoms in the order of the SMILES, hydrogens last

CC#C[C@H]1O[C@H]1C#N

Energy above the relaxed shape: 7.4 kcal/mol

atom x y z Fx Fy Fz
C1 -2.432 0.786 -1.151 68.9 -27.8 -3.8
C2 -1.305 0.283 -0.305 -37.7 11.8 -20.2
C3 -0.465 -0.171 0.414 25.7 -7.2 16.0
C4 0.614 -0.652 1.252 -45.9 -13.1 28.2
O5 1.322 -1.822 0.799 3.8 13.2 -4.8
C6 1.987 -0.547 0.867 38.2 -14.7 33.4
C7 2.341 0.079 -0.350 38.1 48.1 -107.7
N8 2.703 0.595 -1.367 -29.2 -38.6 79.6
H9 -3.023 -0.038 -1.450 -20.6 -17.4 -1.7
H10 -1.979 1.169 -2.056 -2.8 10.1 -3.6
H11 -2.951 1.512 -0.625 -26.4 30.4 17.0
H12 0.385 -0.709 2.335 4.6 5.3 -17.9
H13 2.778 -0.489 1.649 -16.8 0.1 -14.6

C=C(/C=C/C1CCC1)c1ccc(C(F)(F)F)cc1

Energy above the relaxed shape: 83.9 kcal/mol

atom x y z Fx Fy Fz
C1 -1.863 1.668 -2.395 -34.7 7.4 -8.8
C2 -1.212 1.013 -1.420 -126.2 -28.7 -51.5
C3 -1.916 0.042 -0.582 4.8 -2.8 6.6
C4 -1.348 -0.783 0.309 0.5 1.0 -2.0
C5 -2.091 -1.775 1.125 -0.5 0.4 0.2
C6 -1.581 -3.238 1.167 0.2 0.2 0.2
C7 -1.979 -3.290 2.657 -0.2 -0.3 0.3
C8 -1.918 -1.748 2.667 -0.2 0.3 -0.1
C9 0.093 1.135 -1.569 97.0 75.3 284.0
C10 1.147 1.095 -2.238 50.4 -36.8 -150.3
C11 2.497 1.355 -2.048 32.8 17.3 37.2
C12 2.946 1.794 -0.806 7.4 -12.0 -42.9
C13 4.400 2.107 -0.630 2.1 -0.5 -2.3
F14 4.731 3.268 -1.215 -0.2 0.1 0.6
F15 4.747 2.207 0.656 -0.5 -0.4 0.1
F16 5.181 1.167 -1.181 0.0 0.5 0.3
C17 2.049 1.969 0.241 -51.8 -4.0 9.0
C18 0.702 1.698 0.046 4.1 -17.2 -50.8
H19 -1.362 2.394 -3.018 0.7 -3.7 -2.1
H20 -2.915 1.490 -2.572 -3.5 7.0 3.1
H21 -2.989 -0.014 -0.735 0.8 2.8 -0.3
H22 -0.274 -0.747 0.462 0.8 0.7 -0.2
H23 -3.153 -1.758 0.872 0.0 0.0 0.0
H24 -2.029 -3.950 0.479 -0.2 -0.2 -0.2
H25 -0.496 -3.262 1.052 0.0 0.0 -0.1
H26 -3.002 -3.645 2.779 0.3 0.2 -0.1
H27 -1.331 -3.831 3.341 -0.1 0.2 -0.2
H28 -0.919 -1.398 2.928 0.0 0.1 0.1
H29 -2.655 -1.197 3.248 0.3 -0.2 -0.2
H30 0.793 0.745 -3.198 23.9 -6.2 -29.6
H31 3.200 1.212 -2.857 -3.2 -0.5 0.2
H32 2.402 2.314 1.202 -0.5 0.5 1.4
H33 0.004 1.832 0.860 -4.5 -0.2 -1.6

C#CCC[C@H](F)C=C

Energy above the relaxed shape: 53.0 kcal/mol

atom x y z Fx Fy Fz
C1 -0.322 -3.034 -0.890 -1.0 2.0 -1.3
C2 -0.727 -1.931 -1.162 1.2 -2.0 2.3
C3 -1.178 -0.576 -1.472 -0.8 -0.4 9.2
C4 -0.242 0.489 -0.895 -13.6 42.4 -54.7
C5 -0.296 0.778 0.507 45.5 -244.6 93.2
F6 -1.519 0.744 1.066 -39.8 43.8 -3.2
C7 0.696 1.512 1.187 10.3 80.6 0.4
C8 1.765 1.214 1.920 -5.9 -11.9 -3.2
H9 0.019 -4.012 -0.659 0.1 -0.2 0.1
H10 -2.181 -0.430 -1.074 -0.6 -0.4 -0.4
H11 -1.238 -0.460 -2.554 1.4 1.7 1.1
H12 -0.566 1.476 -1.229 -2.5 4.1 -34.7
H13 0.774 0.328 -1.257 -1.2 2.8 8.5
H14 0.047 -0.511 0.991 -6.1 60.8 -26.8
H15 0.453 2.543 0.954 16.7 21.0 12.2
H16 2.427 1.981 2.292 -2.6 1.4 -1.0
H17 2.007 0.187 2.163 -1.1 -1.1 -1.6

C#C[C@H](C=C)N/C=C\CC(=O)O

Energy above the relaxed shape: 54.1 kcal/mol

atom x y z Fx Fy Fz
C1 1.871 -3.482 0.867 -10.1 86.0 -4.9
C2 1.741 -2.258 0.765 18.8 -19.8 11.4
C3 1.692 -0.698 0.721 -22.0 -84.0 -33.5
C4 1.330 -0.215 2.040 -24.7 35.5 78.0
C5 0.321 0.633 2.367 17.2 -4.8 -71.1
N6 0.759 -0.415 -0.385 131.6 140.3 -5.7
C7 -0.479 -0.778 -0.405 11.8 -158.6 123.9
C8 -1.411 -0.427 -1.149 -150.8 85.4 -135.6
C9 -1.287 0.716 -2.231 -6.5 29.7 132.8
C10 -1.193 2.115 -1.359 -110.9 -147.2 -140.9
O11 -0.214 2.428 -0.882 125.1 70.3 84.5
O12 -2.390 2.673 -1.384 -1.7 41.1 24.5
H13 1.913 -4.504 1.039 1.4 -24.4 0.5
H14 2.696 -0.358 0.483 -0.9 1.1 -10.0
H15 1.954 -0.518 2.905 -4.8 -4.0 -19.9
H16 -0.248 1.104 1.535 3.2 -12.8 18.0
H17 0.153 1.035 3.323 -0.4 1.5 26.1
H18 0.825 0.649 -0.559 3.0 -49.4 -2.3
H19 -0.584 -1.732 0.230 -10.9 32.3 -16.7
H20 -2.450 -0.782 -1.218 21.5 -12.7 19.7
H21 -0.406 0.560 -2.697 66.7 -1.6 -41.8
H22 -2.095 0.744 -2.857 -44.1 -0.9 -34.0
H23 -2.267 3.499 -0.878 -12.6 -3.0 -3.0